Electron affinities of radicals, calculated (gas phase, 298.15 K, from a machine-learned potential, ±0.6 kcal/mol)

| radical | anion | electron affinity (kcal/mol) |
| --- | --- | --- |
| O=C([CH]C(F)(F)F)c1nc2ccccc2[nH]1 | O=C([CH-]C(F)(F)F)c1nc2ccccc2[nH]1 | 74.8 |
| O=C(CC(F)(F)F)C1=Nc2ccccc2[N]1 | O=C(CC(F)(F)F)c1nc2ccccc2[n-]1 | 89.1 |